Calculated reaction enthalpies from bond strengths (isolated molecules, 298.15 K, bond dissociation enthalpies in kJ/mol, from a machine-learned potential, ±2 kJ/mol)

CC(=O)NC=CC=CN(C)C + CCl → CN(C)C + CC(=O)NC=CC=CCl; broken N-C in CC(=O)NC=CC=CN(C)C 403.2, C-Cl in CCl 349.7; formed N-C in CN(C)C 329.9, C-Cl in CC(=O)NC=CC=CCl 404.4; ΔH 752.9 - 734.3 = 18.6 kJ/mol